A relaxed molecule, computed positions (Å). Atoms in the order of the SMILES, hydrogens last

C#C/C=C/[C@@H](O)B(O)O

atom x y z
C1 -2.91 0.30 2.74
C2 -2.12 0.53 1.87
C3 -1.19 0.83 0.83
C4 -0.10 0.09 0.58
C5 0.86 0.39 -0.53
O6 2.20 0.49 -0.03
B7 0.90 -0.76 -1.63
O8 2.04 -1.45 -1.85
O9 -0.23 -1.03 -2.34
H10 -3.61 0.10 3.52
H11 -1.40 1.70 0.22
H12 0.11 -0.78 1.19
H13 0.56 1.33 -1.01
H14 2.21 1.13 0.69
H15 2.74 -1.12 -1.27
H16 -0.09 -1.73 -2.97

Bonds of each atom but hydrogen, with their lengths:
C1: C2 1.20, H10 1.07
C2: C1 1.20, C3 1.43
C3: C2 1.43, C4 1.34, H11 1.08
C4: C3 1.34, C5 1.50, H12 1.08
C5: C4 1.50, O6 1.43, B7 1.59, H13 1.10
O6: C5 1.43, H14 0.96
B7: C5 1.59, O8 1.35, O9 1.36
O8: B7 1.35, H15 0.97
O9: B7 1.36, H16 0.95

Angles: C1–C2–C3 179°, C2–C3–C4 123°, C3–C4–C5 123°, C4–C5–O6 111°, C4–C5–B7 113°, O6–C5–B7 106°, C5–B7–O8 120°, C5–B7–O9 119°, O8–B7–O9 121°